# Bond lengths and angles of CC[C@@H](O)C[C@@H]1C[C@@H](C)[C@H](OC(F)(F)F)CO1 (calculated, gas phase, atoms numbered as in the SMILES, hydrogens last)

bond: length (Å)
- C1-C2: 1.523
- C2-C3: 1.521
- C3-O4: 1.419
- C3-C5: 1.526
- C5-C6: 1.517
- C6-C7: 1.537
- C7-C8: 1.524
- C8-C9: 1.519
- C8-C10: 1.521
- C10-O11: 1.448
- O11-C12: 1.334
- C12-F13: 1.343
- C12-F14: 1.320
- C12-F15: 1.341
- C10-C16: 1.528
- C16-O17: 1.411
- O17-C6: 1.434

angle: value (degrees)
- C1-C2-C3: 113.9
- C2-C3-O4: 107.0
- C2-C3-C5: 112.7
- O4-C3-C5: 111.8
- C3-C5-C6: 113.8
- C5-C6-C7: 112.4
- C5-C6-O17: 107.3
- C7-C6-O17: 110.4
- C6-C7-C8: 110.6
- C7-C8-C9: 112.8
- C7-C8-C10: 107.6
- C9-C8-C10: 111.7
- C8-C10-O11: 106.7
- C8-C10-C16: 110.6